Proton affinities (computed, isolated molecules, 298.15 K, machine-learned potential, ±0.5 kcal/mol):

CC(C)(C)COC(=O)C[N+](=O)[O-]

| ion formed | atom | proton affinity (kcal/mol) |
| --- | --- | --- |
| CC(C)(C)COC(=[OH+])C[N+](=O)[O-] | O | 195.6 |

C=NCCCl

| ion formed | atom | proton affinity (kcal/mol) |
| --- | --- | --- |
| C=[NH+]CCCl | N | 214.5 |

O=C(O)CCSCC(F)F

| ion formed | atom | proton affinity (kcal/mol) |
| --- | --- | --- |
| OC(=[OH+])CCSCC(F)F | O | 203.1 |
| O=C(O)CC[SH+]CC(F)F | S | 200.2 |
| O=C([OH2+])CCSCC(F)F | O | 182.6 |

CN(C)c1c[nH]c(C#N)n1

| ion formed | atom | proton affinity (kcal/mol) |
| --- | --- | --- |
| CN(C)c1c[nH]c(C#N)[nH+]1 | N | 217.6 |
| C[NH+](C)c1c[nH]c(C#N)n1 | N | 216.8 |
| CN(C)c1c[nH]c(C#[NH+])n1 | N | 196.7 |